Acidities of CCNCCO (computed, gas phase, 298.15 K, ±1.8 kJ/mol)

ion formed	atom	deprotonation enthalpy (kJ/mol)
CCNCC[O-]	O	1561
CC[N-]CCO	N	1588